Computed heats of reaction (gas phase, 298.15 K, from a machine-learned potential, ±0.7 kcal/mol)

| reaction | type | reaction enthalpy (kcal/mol) | ΔG (kcal/mol) |
| --- | --- | --- | --- |
| CC(=O)NCC(C)CS(C)(=O)=O + ClCl → CC(=O)NCC(C)CS(=O)(=O)CCl + Cl | chlorination of a saturated carbon | -22.5 | -21.4 |
| CC(=O)NCC(C)CS(C)(=O)=O + C → CC(C)CS(C)(=O)=O + CNC(C)=O | exchange of groups with methane | 8.0 | 4.1 |
| CC(=O)NCC(C)CS(C)(=O)=O + ClCl → CC(=O)NCC(C)(Cl)CS(C)(=O)=O + Cl | chlorination of a saturated carbon | -29.2 | -28.2 |
| CC(=O)NCC(C)CS(C)(=O)=O + O → CC(=O)O + CC(CN)CS(C)(=O)=O | hydrolysis of the C(=O)-N bond | 7.3 | 5.8 |
| CC(=O)OCC(C)CBr + C → CBr + CC(=O)OCC(C)C | exchange of groups with methane | 4.5 | 2.7 |
| CC(=O)OCC(C)CBr → C=C(C)COC(C)=O + Br | loss of hydrogen bromide | 16.5 | 5.1 |
| CC(=O)OCC(C)CBr + Cl → CC(=O)OCC(C)CCl + Br | exchange of bromine for chlorine | 2.3 | 2.1 |
| CC(=O)OCC(C)CBr + C → CCBr + CCCOC(C)=O | exchange of groups with methane | 4.6 | 1.7 |
| CC(=O)OCC(C)CC(=O)O + C → CCCC(=O)O + CCOC(C)=O | exchange of groups with methane | 4.1 | 1.6 |
| CC(=O)OCC(C)CC(=O)O + O → CC(=O)O + CC(CO)CC(=O)O | hydrolysis of the C(=O)-O bond | 3.5 | 2.7 |
| CC(=O)OCC(C)CC(=O)O → CC(=O)OCC(C)C + O=C=O | loss of carbon dioxide | -6.6 | -17.2 |
| CC(=O)OCC(C)CC(=O)O + C → CC(C)CC(=O)O + COC(C)=O | exchange of groups with methane | 5.3 | 3.0 |
| CC(=O)OCC(C)CC(C)(C)C + C → CCC(C)(C)C + CCCOC(C)=O | exchange of groups with methane | 3.3 | -0.2 |
| CC(=O)OCC(C)CC(C)(C)C + O → CC(=O)O + CC(CO)CC(C)(C)C | hydrolysis of the C(=O)-O bond | 5.3 | 3.3 |
| CC(=O)OCC(C)CC(C)(C)C + C → CC(=O)OCC(C)C + CC(C)(C)C | exchange of groups with methane | 0.3 | -1.3 |
| CC(=O)OCC(C)CC(C)(C)C + ClCl → CC(=O)OCC(C)CC(C)(C)CCl + Cl | chlorination of a saturated carbon | -29.8 | -28.9 |
| CC(=O)OCC(C)CC1CC1 + ClCl → CC(=O)OCC(C)C(Cl)C1CC1 + Cl | chlorination of a saturated carbon | -31.2 | -30.3 |
| CC(=O)OCC(C)CC1CC1 + [H][H] → CCCCC(C)COC(C)=O | opening of the three-membered ring with hydrogen | -35.4 | -28.0 |
| CC(=O)OCC(C)CC1CC1 + C → CCC1CC1 + CCCOC(C)=O | exchange of groups with methane | 4.6 | 1.6 |
| CC(=O)OCC(C)CC1CC1 + ClCl → CC(=O)OCC(C)CC1CC1Cl + Cl | chlorination of a saturated carbon | -28.2 | -27.4 |
| CC(=O)OCC(C)CC=O + OO → CC(=O)OCC(C)CC(=O)O + O | oxidation of the C(=O)-H group with hydrogen peroxide | -88.7 | -88.0 |
| CC(=O)OCC(C)CC=O + CN → CN=CCC(C)COC(C)=O + O | imine formation with methylamine | -4.3 | -3.3 |
| CC(=O)OCC(C)CC=O + NO → CC(=O)OCC(C)CC=NO + O | oxime formation | -12.6 | -11.9 |
| CC(=O)OCC(C)CC=O + O → CC(=O)OCC(C)CC(O)O | hydration of the carbonyl group | -6.9 | 5.0 |
| CC(=O)OCC(C)CCN + C → CCCN + CCCOC(C)=O | exchange of groups with methane | 3.7 | 0.6 |
| CC(=O)OCC(C)CCN + C → CC(=O)OCC(C)C + CCN | exchange of groups with methane | 1.9 | -0.7 |
| CC(=O)OCC(C)CCN + O → CC(=O)O + CC(CO)CCN | hydrolysis of the C(=O)-O bond | 1.6 | 0.9 |
| CC(=O)OCC(C)CCN + ClCl → CC(=O)OCC(C)(Cl)CCN + Cl | chlorination of a saturated carbon | -32.2 | -31.7 |
| CC(=O)OCC(C)CCO + ClCl → CC(=O)OCC(C)C(Cl)CO + Cl | chlorination of a saturated carbon | -29.9 | -30.5 |
| CC(=O)OCC(C)CCO → CC(=O)OCC(C)CC=O + [H][H] | loss of hydrogen from the alcohol | 17.4 | 7.6 |
| CC(=O)OCC(C)CCO → C=CC(C)COC(C)=O + O | loss of water | 9.7 | -3.0 |
| CC(=O)OCC(C)CCO + O → CC(=O)O + CC(CO)CCO | hydrolysis of the C(=O)-O bond | 4.5 | 2.1 |
| CC(C)CC(C)CBr + ClCl → CC(C)CC(C)C(Cl)Br + Cl | chlorination of a saturated carbon | -26.8 | -26.0 |
| CC(C)CC(C)CBr + Cl → CC(C)CC(C)CCl + Br | exchange of bromine for chlorine | 2.4 | 2.2 |
| CC(C)CC(C)CBr + C → CCBr + CCCC(C)C | exchange of groups with methane | 4.9 | 2.0 |
| CC(C)CC(C)CBr + N → CC(C)CC(C)CN + Br | exchange of bromine for amino | 6.7 | 6.9 |
| CC(C)CC(C)CC#N + ClCl → CC(CCl)CC(C)CC#N + Cl | chlorination of a saturated carbon | -28.3 | -27.9 |
| CC(C)CC(C)CC#N + C → CCC#N + CCCC(C)C | exchange of groups with methane | 5.3 | 2.5 |
| CC(C)CC(C)CC#N + O → CC(C)CC(C)CC(N)=O | addition of water to the C≡N bond | -16.0 | -5.4 |
| CC(C)CC(C)CC#N + ClCl → CC(C)CC(CCl)CC#N + Cl | chlorination of a saturated carbon | -27.8 | -27.3 |
| CC(C)CC(C)CC(=O)O + ClCl → CC(CCl)CC(C)CC(=O)O + Cl | chlorination of a saturated carbon | -28.5 | -27.7 |
| CC(C)CC(C)CC(=O)O → CC(C)CC(C)C + O=C=O | loss of carbon dioxide | -6.5 | -16.7 |
| CC(C)CC(C)CC(=O)O + CN → CNC(=O)CC(C)CC(C)C + O | condensation of the acid with methylamine | -6.0 | -5.1 |
| CC(C)CC(C)CC(=O)O + ClCl → CC(C)CC(C)C(Cl)C(=O)O + Cl | chlorination of a saturated carbon | -25.7 | -25.0 |
| CC(C)CC(C)CC(C)(C)C + C → CCC(C)(C)C + CCCC(C)C | exchange of groups with methane | 2.3 | -1.0 |
| CC(C)CC(C)CC(C)(C)C + ClCl → CC(CC(C)(C)C)CC(C)(C)Cl + Cl | chlorination of a saturated carbon | -31.9 | -30.4 |
| CC(C)CC(C)CC(C)(C)C + C → CC(C)C + CCC(C)CC(C)C | exchange of groups with methane | 3.0 | 0.3 |
| CC(C)CC(C)CC(C)(C)C + ClCl → CC(C)CC(C)CC(C)(C)CCl + Cl | chlorination of a saturated carbon | -28.9 | -28.1 |